# Conformers (calculated, isolated molecules, atoms numbered as in the SMILES, hydrogens last, machine-learned potential, ±0.1 kcal/mol)

## CO[C@]1(CCO)CC[C@H](O)C[C@H]1[C@H](C)c1cnncc1C(F)(F)F

{"conformer": "1", "shape": "C1-O2-C3-C4 180°; O2-C3-C4-C5 -63°; C3-C4-C5-O6 175°; C4-C5-O6-H32 -176°; C8-C9-O10-H38 -51°; O2 on C3 equatorial; C4 on C3 axial; O10 on C9 axial; C13 on C12 equatorial", "delta_e_kcal_per_mol": 0.00}
{"conformer": "2", "shape": "C1-O2-C3-C4 52°; O2-C3-C4-C5 -90°; C3-C4-C5-O6 177°; C4-C5-O6-H32 180°; C8-C9-O10-H38 -56°; O2 on C3 equatorial; C4 on C3 axial; O10 on C9 axial; C13 on C12 equatorial", "delta_e_kcal_per_mol": 0.84}
{"conformer": "3", "shape": "C1-O2-C3-C4 158°; O2-C3-C4-C5 54°; C3-C4-C5-O6 86°; C4-C5-O6-H32 173°; C8-C9-O10-H38 -173°; O2 on C3 equatorial; C4 on C3 axial; O10 on C9 axial; C13 on C12 equatorial", "delta_e_kcal_per_mol": 2.05}
{"conformer": "4", "shape": "C1-O2-C3-C4 65°; O2-C3-C4-C5 43°; C3-C4-C5-O6 75°; C4-C5-O6-H32 180°; C8-C9-O10-H38 -67°; O2 on C3 axial; C4 on C3 equatorial; O10 on C9 equatorial; C13 on C12 axial", "delta_e_kcal_per_mol": 3.77}
{"conformer": "5", "shape": "C1-O2-C3-C4 -66°; O2-C3-C4-C5 -40°; C3-C4-C5-O6 -170°; C4-C5-O6-H32 -63°; C8-C9-O10-H38 -58°; O2 on C3 axial; C4 on C3 equatorial; O10 on C9 equatorial; C13 on C12 axial", "delta_e_kcal_per_mol": 4.63}

## CO[C@]1(CCO)CC[C@H](O)C[C@H]1[C@@H](C)c1cnncc1C(F)(F)F

{"conformer": "1", "shape": "C1-O2-C3-C4 172°; O2-C3-C4-C5 -70°; C3-C4-C5-O6 63°; C4-C5-O6-H32 -27°; C8-C9-O10-H38 -57°; O2 on C3 equatorial; C4 on C3 axial; O10 on C9 axial; C13 on C12 equatorial; hydrogen bond O6-H···O2 1.93 Å", "delta_e_kcal_per_mol": 0.00}
{"conformer": "2", "shape": "C1-O2-C3-C4 71°; O2-C3-C4-C5 52°; C3-C4-C5-O6 -72°; C4-C5-O6-H32 62°; C8-C9-O10-H38 61°; O2 on C3 axial; C4 on C3 equatorial; O10 on C9 equatorial; C13 on C12 axial; hydrogen bond O6-H···O2 2.10 Å", "delta_e_kcal_per_mol": 1.98}
{"conformer": "3", "shape": "C1-O2-C3-C4 72°; O2-C3-C4-C5 59°; C3-C4-C5-O6 -55°; C4-C5-O6-H32 32°; C8-C9-O10-H38 177°; O2 on C3 equatorial; C4 on C3 axial; O10 on C9 axial; C13 on C12 equatorial; hydrogen bond O6-H···O2 1.94 Å", "delta_e_kcal_per_mol": 2.19}
{"conformer": "4", "shape": "C1-O2-C3-C4 90°; O2-C3-C4-C5 -92°; C3-C4-C5-O6 70°; C4-C5-O6-H32 176°; C8-C9-O10-H38 179°; O2 on C3 equatorial; C4 on C3 axial; O10 on C9 axial; C13 on C12 equatorial", "delta_e_kcal_per_mol": 3.26}
{"conformer": "5", "shape": "C1-O2-C3-C4 169°; O2-C3-C4-C5 32°; C3-C4-C5-O6 -73°; C4-C5-O6-H32 53°; C8-C9-O10-H38 57°; hydrogen bond O6-H···O2 1.96 Å", "delta_e_kcal_per_mol": 4.43}